Vibrations (computed, gas phase, harmonic):

CS/C(=C\P(C)C)N1[C@@H](C#N)[C@H]1S, C8H13N2PS2:

Frequencies (harmonic, cm-1): 32, 48, 60, 71, 77, 108, 127, 143, 151, 164, 191, 200, 211, 224, 231, 256, 270, 328, 345, 391, 459, 560, 580, 590, 646, 686, 723, 726, 730, 796, 814, 830, 876, 901, 922, 927, 955, 968, 980, 999, 1021, 1080, 1112, 1142, 1248, 1269, 1313, 1329, 1332, 1360, 1412, 1466, 1468, 1474, 1478, 1482, 1486, 1613, 2300, 2705, 3024, 3028, 3059, 3114, 3115, 3126, 3127, 3129, 3150, 3156, 3158, 3163
Zero-point energy: 513 kJ/mol
Entropy at 298.15 K (vibrations below 60 cm^-1 counted as 60): 558.6 J/(mol K)
Rotational constants (GHz): 0.810, 0.327, 0.258

CS/C(=C/c1cc(CO)ncc1CCO)C(F)(F)F, C12H14F3NO2S:

Frequencies (harmonic, cm-1): 24, 32, 37, 40, 48, 69, 71, 81, 124, 137, 178, 190, 196, 208, 227, 242, 274, 298, 314, 368, 383, 405, 433, 439, 451, 499, 508, 533, 562, 612, 640, 647, 672, 722, 745, 757, 786, 806, 872, 886, 914, 939, 954, 966, 978, 991, 1015, 1041, 1053, 1091, 1111, 1155, 1183, 1194, 1206, 1215, 1231, 1239, 1259, 1267, 1298, 1314, 1337, 1358, 1362, 1376, 1394, 1408, 1418, 1474, 1480, 1484, 1494, 1512, 1515, 1528, 1593, 1648, 1668, 3011, 3028, 3039, 3040, 3059, 3097, 3109, 3148, 3153, 3172, 3176, 3190, 3693, 3828
Zero-point energy: 657 kJ/mol
Entropy at 298.15 K (vibrations below 60 cm^-1 counted as 60): 614.1 J/(mol K)
Rotational constants (GHz): 0.478, 0.232, 0.189